**Reaction thermochemistry, computed (gas phase, 298.15 K, ±0.9 kcal/mol)**

| reaction | type | reaction enthalpy (kcal/mol) | ΔG (kcal/mol) |
| --- | --- | --- | --- |
| COCC(O)C=CC(=O)c1ccc(C#N)cc1 + ClCl -> COCC(O)(Cl)C=CC(=O)c1ccc(C#N)cc1 + Cl | chlorination of a saturated carbon | -33.0 | -32.1 |
| COCC(O)C=CC(=O)c1ccc(C#N)cc1 -> COCC(=O)C=CC(=O)c1ccc(C#N)cc1 + [H][H] | loss of hydrogen from the alcohol | 18.2 | 9.1 |
| COCC(O)C=CC(=O)c1ccc(C#N)cc1 + O -> COCC(O)C(O)CC(=O)c1ccc(C#N)cc1 | addition of water to the C=C bond | -13.7 | -1.1 |
| COCC(O)C=CC(=O)c1ccc(C#N)cc1 + O[N+](=O)[O-] -> COCC(O)C=CC(=O)c1ccc(C#N)c([N+](=O)[O-])c1 + O | nitration of the aromatic ring with nitric acid | -24.1 | -22.4 |
| COCC(O)C=CC(=O)c1ccc(C#N)cc1 + NO -> COCC(O)C=CC(=NO)c1ccc(C#N)cc1 + O | oxime formation | -11.6 | -10.0 |
| COCC(O)C=CC(=O)c1ccc(C#N)cc1 + Br -> COCC(O)C(Br)CC(=O)c1ccc(C#N)cc1 | addition of hydrogen bromide to the C=C bond | -17.3 | -5.8 |
| COCC(O)C=CC(=O)c1ccc(C#N)cc1 + C#N -> COCC(O)C=CC(O)(C#N)c1ccc(C#N)cc1 | addition of hydrogen cyanide to the carbonyl group | -6.6 | 4.9 |
| COCC(O)C=CC(=O)c1ccc(C#N)cc1 + Cl -> COCC(O)C(Cl)CC(=O)c1ccc(C#N)cc1 | addition of hydrogen chloride to the C=C bond | -13.4 | -1.7 |
| COc1ccc(C(=O)C=CC(O)OC(C)=O)cc1 + CN -> CN=C(C=CC(O)OC(C)=O)c1ccc(OC)cc1 + O | imine formation with methylamine | 0.1 | 1.6 |
| COc1ccc(C(=O)C=CC(O)OC(C)=O)cc1 + C -> C=CC(=O)c1ccc(OC)cc1 + CC(=O)OC(C)O | exchange of groups with methane | 2.5 | -0.4 |
| COc1ccc(C(=O)C=CC(O)OC(C)=O)cc1 + Cl -> COc1ccc(C(=O)C(Cl)CC(O)OC(C)=O)cc1 | addition of hydrogen chloride to the C=C bond | -12.1 | -0.8 |
| COc1ccc(C(=O)C=CC(O)OC(C)=O)cc1 + O[N+](=O)[O-] -> COc1ccc(C(=O)C=CC(O)OC(C)=O)c([N+](=O)[O-])c1 + O | nitration of the aromatic ring with nitric acid | -24.7 | -22.8 |
| COc1ccc(C(=O)C=CC(O)OC(C)=O)cc1 + O -> COc1ccc(C(=O)CC(O)C(O)OC(C)=O)cc1 | addition of water to the C=C bond | -14.2 | -2.3 |
| COc1ccc(C(=O)C=CC(O)OC(C)=O)cc1 + C#N -> COc1ccc(C(O)(C#N)C=CC(O)OC(C)=O)cc1 | addition of hydrogen cyanide to the carbonyl group | -5.7 | 5.7 |
| COc1ccc(C(=O)C=CC(O)OC(C)=O)cc1 + [H][H] -> COc1ccc(C(=O)CCC(O)OC(C)=O)cc1 | hydrogenation of the C=C bond | -32.1 | -22.2 |
| COc1ccc(C(=O)C=CC(O)OC(C)=O)cc1 + [H][H] -> COc1ccc(C(O)C=CC(O)OC(C)=O)cc1 | hydrogenation of the C=O bond | -9.3 | -0.8 |
| COc1ccc(C(O)C=CC(=O)C=O)cc1 + OO -> COc1ccc(C(O)C=CC(=O)C(=O)O)cc1 + O | oxidation of the C(=O)-H group with hydrogen peroxide | -88.0 | -86.0 |
| COc1ccc(C(O)C=CC(=O)C=O)cc1 + NO -> COc1ccc(C(O)C=CC(C=O)=NO)cc1 + O | oxime formation | -14.6 | -12.3 |
| COc1ccc(C(O)C=CC(=O)C=O)cc1 + CN -> CN=CC(=O)C=CC(O)c1ccc(OC)cc1 + O | imine formation with methylamine | -8.0 | -5.7 |
| COc1ccc(C(O)C=CC(=O)C=O)cc1 + [H][H] -> COc1ccc(C(O)CCC(=O)C=O)cc1 | hydrogenation of the C=C bond | -29.4 | -20.4 |
| COc1ccc(C(O)C=CC(=O)C=O)cc1 + ClCl -> COc1ccc(C(O)C=CC(=O)C=O)cc1Cl + Cl | chlorination of the aromatic ring | -26.3 | -25.3 |
| COc1ccc(C(O)C=CC(=O)C=O)cc1 + C -> CC=CC(=O)C=O + COc1ccc(CO)cc1 | exchange of groups with methane | 5.4 | 1.8 |
| COc1ccc(C(O)C=CC(=O)C=O)cc1 + NO -> COc1ccc(C(O)C=CC(=O)C=NO)cc1 + O | oxime formation | -16.8 | -15.0 |
| COc1ccc(C(O)C=CC(=O)C=O)cc1 + CN -> CN=C(C=O)C=CC(O)c1ccc(OC)cc1 + O | imine formation with methylamine | -4.0 | -2.2 |
| COc1ccc(C(O)C=CC(=O)CCl)cc1 + O[N+](=O)[O-] -> COc1ccc(C(O)C=CC(=O)CCl)cc1[N+](=O)[O-] + O | nitration of the aromatic ring with nitric acid | -23.9 | -21.6 |
| COc1ccc(C(O)C=CC(=O)CCl)cc1 + Cl -> COc1ccc(C(O)CC(Cl)C(=O)CCl)cc1 | addition of hydrogen chloride to the C=C bond | -12.8 | -1.7 |
| COc1ccc(C(O)C=CC(=O)CCl)cc1 + C -> CCCl + COc1ccc(C(O)C=CC=O)cc1 | exchange of groups with methane | 4.6 | 2.3 |
| COc1ccc(C(O)C=CC(=O)CCl)cc1 + [H][H] -> COc1ccc(C(O)CCC(=O)CCl)cc1 | hydrogenation of the C=C bond | -28.9 | -20.0 |
| COc1ccc(C(O)C=CC(=O)CCl)cc1 + [H][H] -> COc1ccc(C(O)C=CC(O)CCl)cc1 | hydrogenation of the C=O bond | -14.8 | -5.7 |
| COc1ccc(C(O)C=CC(=O)CCl)cc1 + ClCl -> O=C(C=CC(O)c1ccc(OCCl)cc1)CCl + Cl | chlorination of a saturated carbon | -30.0 | -29.0 |
| COc1ccc(C(O)C=CC(=O)CCl)cc1 + ClCl -> COc1ccc(C(O)C=CC(=O)CCl)c(Cl)c1 + Cl | chlorination of the aromatic ring | -28.7 | -27.1 |
| COc1ccc(C(O)C=CC(=O)CCl)cc1 + CO -> COc1ccc(C(O)C=CC(O)(CCl)OC)cc1 | addition of methanol to the carbonyl group | -7.7 | 6.1 |